Calculated bonds broken and formed (isolated molecules, 298.15 K, bond dissociation enthalpies in kcal/mol, from a machine-learned potential, ±0.4 kcal/mol)

C=C=CNC(C)=O + hydrogen chloride (Cl) → C=C=CNC(=O)CCl + hydrogen ([H][H]); broken C-H in C=C=CNC(C)=O 98.0, Cl-H in hydrogen chloride (Cl) 103.0; formed C-Cl in C=C=CNC(=O)CCl 79.5, H-H in hydrogen ([H][H]) 104.1; ΔH 201.0 - 183.6 = 17.4 kcal/mol

C=C=COC + water (O) → methanol (CO) + C=C=CO; broken C-O in C=C=COC 63.2, O-H in water (O) 118.6; formed C-O in methanol (CO) 91.8, O-H in C=C=CO 84.2; ΔH 181.8 - 176.0 = 5.8 kcal/mol